Distorted molecules: computed positions (Å) and forces (kcal/mol/Å, ±0.2); atoms in the order of the SMILES, hydrogens last

C=C/C=C(\[SiH3])C=O

Energy above the relaxed shape: 59.8 kcal/mol

atom x y z Fx Fy Fz
C1 2.182 0.704 1.342 152.7 92.7 264.1
C2 1.010 0.474 1.208 -206.2 -56.9 -87.5
C3 0.770 0.084 -0.167 -38.1 -12.1 -23.0
C4 -0.412 -0.255 -0.726 0.9 -0.8 -3.7
Si5 -2.112 -0.333 0.057 0.5 -0.5 -1.6
C6 -0.380 -0.615 -2.153 -1.0 0.1 0.5
O7 -1.367 -0.942 -2.778 -0.2 -0.2 -0.6
H8 2.407 1.081 2.675 -7.3 -22.3 -83.0
H9 3.089 0.766 0.986 89.1 -3.2 -71.6
H10 0.166 0.503 1.884 10.3 3.1 5.0
H11 1.654 0.069 -0.804 -1.2 -0.2 0.2
H12 -3.016 0.599 -0.637 -0.2 0.1 0.3
H13 -2.021 0.057 1.477 0.4 0.2 0.7
H14 -2.634 -1.707 -0.029 -0.1 0.2 0.2
H15 0.611 -0.574 -2.643 0.2 0.0 0.0

NC(=O)NC(F)F

Energy above the relaxed shape: 73.5 kcal/mol

atom x y z Fx Fy Fz
N1 -0.096 -1.732 0.809 14.3 -38.3 115.5
C2 -0.456 -0.580 0.178 -233.3 -263.0 -99.9
O3 -1.408 -0.705 -0.626 0.9 14.1 19.7
N4 0.228 0.386 0.215 328.7 189.9 99.9
C5 0.287 1.422 -0.637 -176.2 15.8 -157.2
F6 0.313 2.591 -0.114 27.1 55.0 51.0
F7 1.155 1.421 -1.665 39.5 -19.6 14.6
H8 0.364 -1.522 1.793 -25.9 -20.0 -59.1
H9 -0.879 -2.482 0.939 43.6 55.5 -15.6
H10 1.299 0.177 0.601 -80.8 16.2 -16.7
H11 -0.806 1.383 -1.286 62.2 -5.7 47.8